## Enthalpies of isomers, calculated (isolated molecules, 298.15 K)

### C11H12O5 (±3 kJ/mol)

| isomer | enthalpy above the lowest of these (kJ/mol) |
| --- | --- |
| COC(=O)[C@H](O)C(=O)OCc1ccccc1 | 69 |
| CC(=O)O[C@H](COc1ccccc1)C(=O)O | 40 |
| COC(=O)COC(=O)[C@H](O)c1ccccc1 | 63 |
| CC(=O)OCOC(=O)[C@H](O)c1ccccc1 | 32 |
| O=C(O)CCOC(=O)OCc1ccccc1 | 0 |
| O=C(O)[C@H](O)C(=O)OCCc1ccccc1 | 18 |

### C4H5FO (±0.7 kJ/mol)

| isomer | enthalpy above the lowest of these (kJ/mol) |
| --- | --- |
| C/C(C=O)=C\F | 0 |
| C/C(C=O)=C/F | 8 |

### C11H19N5O2S2 (±1.3 kJ/mol)

| isomer | enthalpy above the lowest of these (kJ/mol) |
| --- | --- |
| O=S(=O)(Nc1cnsn1)[C@H]1CC[C@@H]2CCNC[C@@H]2NC1 | 25 |
| O=S(=O)(Nc1cnsn1)[C@H]1CC[C@H]2CCNC[C@H]2NC1 | 13 |
| O=S(=O)(Nc1cnsn1)[C@H]1CC[C@@H]2CCNC[C@H]2NC1 | 7 |
| O=S(=O)(Nc1cnsn1)[C@H]1CC[C@H]2CCNC[C@@H]2NC1 | 0 |

### C13H9N3S (±3 kJ/mol)

| isomer | enthalpy above the lowest of these (kJ/mol) |
| --- | --- |
| c1ccc2c(Sc3ccnnn3)cccc2c1 | 107 |
| C(=N\c1nccc2csnc12)/c1ccccc1 | 0 |
| c1ccc(Sc2ccc3nncnc3c2)cc1 | 44 |
| c1ccc(/N=N/c2cccc3ccsc23)nc1 | 54 |
| c1ccc2c(/N=N/c3cscn3)cccc2c1 | 55 |

### C6H6F4O2 (±0.9 kJ/mol)

| isomer | enthalpy above the lowest of these (kJ/mol) |
| --- | --- |
| O=C1OC[C@H](C(F)F)[C@H]1C(F)F | 0 |
| O=C1OC[C@H](C(F)F)[C@@H]1C(F)F | 12 |

### C8H13NO2 (±0.9 kJ/mol)

| isomer | enthalpy above the lowest of these (kJ/mol) |
| --- | --- |
| NC[C@H]1C[C@H](C=O)CCC1=O | 1 |
| NC[C@H]1C[C@@H](C=O)CCC1=O | 0 |